Calculated enthalpies of isomers of C3H7NOS2 (gas phase, 298.15 K, machine-learned potential, ±0.17 kcal/mol)

{"isomer": "C[S@@](=O)[C@H]1C[N@]1S", "enthalpy_above_the_lowest_of_these_kcal_per_mol": 0.0}
{"isomer": "C[S@@](=O)[C@H]1C[N@@]1S", "enthalpy_above_the_lowest_of_these_kcal_per_mol": 0.1}
{"isomer": "C[S@@](=O)[C@@H]1C[N@@]1S", "enthalpy_above_the_lowest_of_these_kcal_per_mol": 0.1}
{"isomer": "C[S@@](=O)[C@@H]1C[N@]1S", "enthalpy_above_the_lowest_of_these_kcal_per_mol": 0.3}